**Calculated conformers (isolated molecules, atoms numbered as in the SMILES, hydrogens last, from a machine-learned potential, ±0.1 kcal/mol)**

**COCOC(=N)CCc1ccccc1**

| conformer | shape | relative energy (kcal/mol) |
| --- | --- | --- |
| 1 | C1-O2-C3-O4 70°; O2-C3-O4-C5 -174°; C3-O4-C5-N6 -5°; O4-C5-C7-C8 -100°; C5-C7-C8-C9 58° | 0.00 |
| 2 | C1-O2-C3-O4 70°; O2-C3-O4-C5 -180°; C3-O4-C5-N6 -2°; O4-C5-C7-C8 -59°; C5-C7-C8-C9 -58° | 0.12 |
| 3 | C1-O2-C3-O4 -71°; O2-C3-O4-C5 -174°; C3-O4-C5-N6 -4°; O4-C5-C7-C8 -57°; C5-C7-C8-C9 -58° | 0.12 |
| 4 | C1-O2-C3-O4 -70°; O2-C3-O4-C5 -170°; C3-O4-C5-N6 -4°; O4-C5-C7-C8 -54°; C5-C7-C8-C9 -59° | 0.14 |

**C#Cc1cc2ccc(C(=O)OC)cc2o1**

| conformer | shape | relative energy (kcal/mol) |
| --- | --- | --- |
| 1 | C7-C8-C9-O10 0°; C8-C9-O11-C12 -180° | 0.00 |
| 2 | C7-C8-C9-O10 179°; C8-C9-O11-C12 180° | 0.12 |